Calculated geometry (gas phase, Å, at the energy minimum)

C1C[C@H]2CC[C@H](CO[C@H]3CC[C@H]4CCC[C@@H]4C3)C[C@H]2C1, C19H32O

Rotational constants (GHz): 0.720, 0.138, 0.128

52
C1C[C@H]2CC[C@H](CO[C@H]3CC[C@H]4CCC[C@@H]4C3)C[C@H]2C1
C 0.12 -3.54 3.87
C -0.47 -2.61 4.96
C -0.76 -1.30 4.23
C 0.49 -0.43 4.09
C 0.27 0.72 3.12
C -0.11 0.19 1.73
C -0.31 1.34 0.77
O -0.50 0.83 -0.53
C -0.98 1.78 -1.47
C 0.03 2.89 -1.74
C 1.31 2.37 -2.38
C 0.96 1.62 -3.65
C 2.08 0.91 -4.41
C 1.33 -0.12 -5.30
C -0.10 -0.22 -4.72
C -0.01 0.48 -3.37
C -1.30 0.99 -2.74
C -1.36 -0.67 1.82
C -1.26 -1.78 2.87
C -0.31 -2.93 2.52
H -0.24 -4.56 3.99
H 1.21 -3.58 3.95
H -1.41 -3.03 5.33
H 0.19 -2.49 5.81
H -1.53 -0.71 4.75
H 1.32 -1.05 3.74
H 0.78 -0.05 5.07
H -0.54 1.36 3.49
H 1.16 1.34 3.05
H 0.72 -0.41 1.35
H -1.18 1.94 1.07
H 0.57 2.00 0.80
H -1.91 2.22 -1.07
H -0.45 3.61 -2.42
H 0.24 3.43 -0.82
H 1.82 1.69 -1.69
H 2.00 3.20 -2.58
H 0.46 2.32 -4.34
H 2.72 0.39 -3.69
H 2.70 1.59 -4.99
H 1.83 -1.08 -5.29
H 1.30 0.22 -6.34
H -0.45 -1.25 -4.64
H -0.81 0.32 -5.36
H 0.47 -0.19 -2.65
H -1.98 0.18 -2.49
H -1.81 1.65 -3.45
H -2.21 -0.02 2.07
H -1.59 -1.10 0.84
H -2.26 -2.20 3.01
H -0.80 -3.66 1.87
H 0.56 -2.56 1.97

C1C[C@H]2CC[C@H](CO[C@@H]3CC[C@H]4CCC[C@H]4C3)C[C@@H]2C1, C19H32O

Rotational constants (GHz): 1.223, 0.105, 0.101

52
C1C[C@H]2CC[C@H](CO[C@@H]3CC[C@H]4CCC[C@H]4C3)C[C@@H]2C1
C 4.80 -0.58 -4.47
C 3.54 0.26 -4.81
C 2.81 0.40 -3.48
C 1.33 0.75 -3.50
C 0.79 0.72 -2.07
C 1.05 -0.61 -1.37
C 0.55 -0.59 0.06
O -0.85 -0.42 0.05
C -1.40 -0.08 1.32
C -1.35 -1.23 2.31
C -2.01 -0.82 3.63
C -3.46 -0.41 3.43
C -4.05 0.28 4.66
C -3.58 1.75 4.55
C -3.17 1.96 3.08
C -3.59 0.67 2.35
C -2.83 0.36 1.07
C 2.54 -0.97 -1.40
C 3.06 -0.95 -2.82
C 4.55 -1.16 -3.06
H 5.70 0.04 -4.48
H 4.96 -1.37 -5.20
H 3.79 1.21 -5.27
H 2.91 -0.29 -5.51
H 3.33 1.16 -2.88
H 0.80 0.01 -4.12
H 1.16 1.73 -3.95
H -0.29 0.92 -2.07
H 1.27 1.52 -1.50
H 0.50 -1.40 -1.90
H 0.82 -1.53 0.56
H 1.03 0.23 0.61
H -0.81 0.76 1.73
H -1.89 -2.08 1.87
H -0.33 -1.55 2.49
H -1.45 0.02 4.06
H -1.95 -1.63 4.35
H -4.04 -1.30 3.16
H -5.13 0.24 4.62
H -3.73 -0.19 5.59
H -4.37 2.43 4.85
H -2.74 1.94 5.22
H -2.09 2.10 3.00
H -3.64 2.84 2.64
H -4.65 0.77 2.10
H -3.32 -0.45 0.53
H -2.82 1.23 0.40
H 2.70 -1.95 -0.94
H 3.10 -0.24 -0.80
H 2.50 -1.70 -3.41
H 4.85 -2.21 -2.97
H 5.11 -0.60 -2.31

C1C[C@H]2CC[C@H](/N=N/[C@@H]3OCC[C@H]4OC[C@H]43)[C@@H]2C1, C14H22N2O2

Rotational constants (GHz): 0.775, 0.264, 0.226

40
C1C[C@H]2CC[C@H](/N=N/[C@@H]3OCC[C@H]4OC[C@H]43)[C@@H]2C1
C -0.83 3.29 0.88
C -2.16 2.81 0.21
C -1.69 1.67 -0.69
C -2.39 1.20 -1.95
C -1.23 0.62 -2.81
C 0.10 1.09 -2.16
N 0.85 0.09 -1.38
N 0.18 -0.89 -1.02
C 0.97 -1.77 -0.15
O 0.53 -3.08 -0.41
C 1.35 -4.00 0.30
C 1.07 -3.90 1.79
C 1.11 -2.47 2.28
O 2.44 -1.91 2.40
C 1.94 -0.64 1.90
C 0.72 -1.35 1.30
C -0.37 2.20 -1.21
C 0.34 2.67 0.06
H -0.78 4.37 0.89
H -0.78 2.96 1.92
H -2.91 2.51 0.95
H -2.58 3.61 -0.40
H -1.48 0.80 -0.06
H -3.17 0.46 -1.77
H -2.85 2.05 -2.46
H -1.28 0.98 -3.83
H -1.26 -0.46 -2.83
H 0.81 1.46 -2.89
H 2.03 -1.68 -0.40
H 1.10 -4.98 -0.08
H 2.40 -3.79 0.08
H 1.79 -4.50 2.36
H 0.08 -4.30 1.99
H 0.58 -2.37 3.23
H 1.69 0.03 2.72
H 2.63 -0.17 1.21
H -0.26 -0.91 1.42
H -0.59 3.07 -1.83
H 0.77 1.82 0.58
H 1.14 3.39 -0.13

C1C[C@H]2CC[C@H](/N=N/[C@@H]3OCC[C@@H]4OC[C@@H]43)[C@H]2C1, C14H22N2O2

Rotational constants (GHz): 1.060, 0.181, 0.170

40
C1C[C@H]2CC[C@H](/N=N/[C@@H]3OCC[C@@H]4OC[C@@H]43)[C@H]2C1
C -1.94 2.79 -2.05
C -0.88 3.50 -2.90
C 0.43 2.79 -2.52
C 1.19 3.44 -1.35
C 1.70 2.25 -0.53
C 0.50 1.31 -0.56
N 0.86 -0.06 -0.24
N 0.08 -0.59 0.57
C 0.45 -1.97 0.87
O -0.69 -2.74 0.59
C -0.47 -4.10 0.90
C -0.43 -4.29 2.41
C 0.63 -3.40 3.05
O 0.11 -2.70 4.21
C -0.06 -1.50 3.42
C 0.86 -2.06 2.33
C 0.01 1.38 -2.02
C -1.52 1.32 -2.14
H -2.96 2.97 -2.39
H -1.88 3.13 -1.01
H -0.84 4.57 -2.73
H -1.11 3.34 -3.95
H 1.09 2.72 -3.39
H 0.49 4.02 -0.74
H 1.98 4.11 -1.68
H 2.01 2.52 0.48
H 2.54 1.77 -1.04
H -0.28 1.66 0.12
H 1.28 -2.28 0.22
H 0.46 -4.44 0.43
H -1.29 -4.65 0.46
H -1.40 -4.01 2.82
H -0.26 -5.34 2.66
H 1.53 -3.96 3.31
H 0.28 -0.61 3.95
H -1.09 -1.37 3.09
H 1.88 -1.71 2.45
H 0.50 0.58 -2.58
H -1.80 0.93 -3.12
H -1.97 0.68 -1.38